## Calculated heats of reaction (gas phase, 298.15 K, ±0.8 kcal/mol)

reaction	reaction enthalpy (kcal/mol)	ΔG (kcal/mol)
CCc1cccc([N+](=O)[O-])c1 + ClCl (chlorine) → CCc1cc([N+](=O)[O-])ccc1Cl + Cl (hydrogen chloride)	-29.1	-28.4
CCc1cccc([N+](=O)[O-])c1 + O[N+](=O)[O-] (nitric acid) → CCc1cccc([N+](=O)[O-])c1[N+](=O)[O-] + O (water)	-19.6	-17.7